Bonds broken and formed (computed, gas phase, 298.15 K, bond dissociation enthalpies in kJ/mol, ±2 kJ/mol)

CC(=O)OCCCCCl + O -> CC(=O)OCCC(O)CCl + [H][H]: ΔH 65 kJ/mol
  broken: C-H in CC(=O)OCCCCCl 413, O-H in O 496
  formed: C-O in CC(=O)OCCC(O)CCl 409, H-H in [H][H] 435